Calculated conformers (gas phase, atoms numbered as in the SMILES, hydrogens last, ±0.1 kcal/mol):

OCC[C@H]1C[C@H](CCO)C1NO:

| conformer | shape | ΔE (kcal/mol) |
| --- | --- | --- |
| 1 | H13-O1-C2-C3 -178°; O1-C2-C3-C4 63°; C2-C3-C4-C5 66°; C5-C6-C7-C8 -162°; C6-C7-C8-O9 -48°; hydrogen bond O9-H···O12 2.16 Å | 0.00 |
| 2 | H13-O1-C2-C3 -73°; O1-C2-C3-C4 78°; C2-C3-C4-C5 -175°; C5-C6-C7-C8 176°; C6-C7-C8-O9 -176°; hydrogen bond O1-H···O12 1.87 Å | 0.76 |
| 3 | H13-O1-C2-C3 65°; O1-C2-C3-C4 62°; C2-C3-C4-C5 75°; C5-C6-C7-C8 167°; C6-C7-C8-O9 67°; hydrogen bond O12-H···O9 1.88 Å | 1.74 |
| 4 | H13-O1-C2-C3 61°; O1-C2-C3-C4 177°; C2-C3-C4-C5 -175°; C5-C6-C7-C8 67°; C6-C7-C8-O9 61° | 2.17 |
| 5 | H13-O1-C2-C3 -57°; O1-C2-C3-C4 -176°; C2-C3-C4-C5 70°; C5-C6-C7-C8 77°; C6-C7-C8-O9 64° | 2.19 |

OCC[C@H]1C[C@H](CCO)OCN1:

| conformer | shape | ΔE (kcal/mol) |
| --- | --- | --- |
| 1 | H13-O1-C2-C3 -176°; O1-C2-C3-C4 -52°; C2-C3-C4-C5 -170°; C5-C6-C7-C8 180°; C6-C7-C8-O9 73°; C3 on C4 axial; C7 on C6 equatorial; hydrogen bond O9-H···O10 1.97 Å | 0.00 |
| 2 | H13-O1-C2-C3 177°; O1-C2-C3-C4 57°; C2-C3-C4-C5 60°; C5-C6-C7-C8 175°; C6-C7-C8-O9 68°; C3 on C4 equatorial; C7 on C6 axial; hydrogen bond O9-H···O10 2.02 Å | 0.69 |
| 3 | H13-O1-C2-C3 179°; O1-C2-C3-C4 57°; C2-C3-C4-C5 56°; C5-C6-C7-C8 178°; C6-C7-C8-O9 73°; hydrogen bond O9-H···O10 1.98 Å | 0.83 |
| 4 | H13-O1-C2-C3 41°; O1-C2-C3-C4 -66°; C2-C3-C4-C5 -57°; C5-C6-C7-C8 -177°; C6-C7-C8-O9 75°; hydrogen bond O1-H···N12 1.99 Å; hydrogen bond O9-H···O10 1.99 Å | 0.98 |
| 5 | H13-O1-C2-C3 39°; O1-C2-C3-C4 -67°; C2-C3-C4-C5 -60°; C5-C6-C7-C8 -180°; C6-C7-C8-O9 -176°; hydrogen bond O1-H···N12 1.97 Å | 1.26 |